Distorted molecules, computed positions (Å), relaxed positions (Å), forces (eV/Å, ±0.009) and work on the way back, half of force times distance (eV). Atoms in the order of the SMILES, hydrogens last

## C=C[C@@H](OC/C=C/C(F)(F)F)C(=O)O

atom x y z x0 y0 z0 Fx Fy Fz work
C1 -1.673 -2.296 0.646 -1.650 -2.212 0.644 3.231 2.318 -3.676 0.138
C2 -0.947 -1.956 -0.570 -0.988 -1.940 -0.476 -0.319 2.443 13.812 0.675
C3 0.246 -1.068 -0.456 0.259 -1.102 -0.517 -0.662 -1.622 -3.253 0.122
O4 0.573 -0.649 0.766 0.608 -0.695 0.773 -0.081 -0.392 1.675 0.013
C5 1.428 0.457 0.759 1.469 0.424 0.800 1.523 -1.145 3.204 0.116
C6 0.751 1.730 0.693 0.741 1.724 0.657 -0.542 0.592 -0.378 0.008
C7 -0.554 1.831 0.644 -0.583 1.829 0.627 -2.002 -0.058 -0.234 0.031
C8 -1.304 3.112 0.493 -1.282 3.135 0.487 0.228 2.237 0.409 0.027
F9 -2.122 3.181 -0.598 -2.047 3.159 -0.615 1.394 -0.115 0.963 0.045
F10 -2.145 3.341 1.552 -2.099 3.362 1.525 1.216 -0.126 -1.017 0.040
F11 -0.374 4.224 0.435 -0.445 4.174 0.407 -2.293 -2.236 -0.010 0.137
C12 1.287 -1.887 -1.211 1.403 -1.879 -1.165 8.381 1.408 9.270 0.705
O13 2.458 -2.106 -0.633 2.459 -2.125 -0.655 -4.824 0.556 -2.384 0.019
O14 1.058 -2.190 -2.357 1.078 -2.243 -2.421 -1.024 -2.751 -7.549 0.304
H15 -2.592 -2.777 0.590 -2.548 -2.812 0.615 -1.263 -1.136 -0.260 -0.011
H16 -1.407 -1.881 1.612 -1.308 -1.845 1.600 0.292 -0.085 -0.268 0.015
H17 -1.262 -2.289 -1.365 -1.325 -2.313 -1.433 -2.855 -3.153 -8.303 0.410
H18 0.087 -0.228 -1.103 0.072 -0.237 -1.168 -0.335 0.790 -0.722 0.022
H19 2.005 0.363 1.763 1.980 0.395 1.764 -0.806 0.337 -1.560 0.015
H20 2.169 0.347 0.017 2.244 0.339 0.033 0.931 -0.060 -1.038 0.027
H21 1.304 2.623 0.610 1.356 2.613 0.582 0.875 0.755 0.000 0.019
H22 -1.193 0.951 0.711 -1.230 0.967 0.711 0.078 0.225 -0.028 0.000
H23 1.782 -2.740 -2.807 1.838 -2.720 -2.775 -1.143 1.218 1.346 0.002

Sum of the work: 2.880 eV. Energy above the relaxed shape: 2.817 eV

## C1C[C@@H]2CC[C@H](C1)C2

atom x y z x0 y0 z0 Fx Fy Fz work
C1 0.671 -0.051 1.524 0.683 -0.028 1.524 0.350 2.641 -0.039 0.032
C2 -0.801 0.417 1.413 -0.781 0.404 1.414 0.867 0.421 0.872 0.006
C3 -1.300 0.282 -0.006 -1.311 0.218 -0.010 0.505 -3.000 0.499 0.092
C4 -0.910 -1.252 -0.517 -1.026 -1.202 -0.535 -4.640 2.257 -2.191 0.345
C5 0.413 -1.108 -1.210 0.388 -1.125 -1.169 0.121 -1.216 -1.087 -0.013
C6 0.872 0.315 -0.945 0.843 0.333 -0.974 -0.757 0.905 -2.822 0.060
C7 1.539 0.511 0.362 1.532 0.528 0.380 -0.063 2.018 1.389 0.030
C8 -0.493 1.066 -0.940 -0.489 1.085 -0.965 0.665 2.546 -2.066 0.051
H9 1.167 0.306 2.447 1.097 0.276 2.485 -0.534 -0.342 -0.181 0.020
H10 0.741 -1.095 1.491 0.733 -1.119 1.503 -0.039 -1.589 0.083 0.020
H11 -0.892 1.476 1.714 -0.878 1.457 1.691 0.195 -0.265 -0.066 0.005
H12 -1.406 -0.136 2.140 -1.386 -0.169 2.119 -0.067 -0.092 -0.276 0.004
H13 -2.343 0.501 0.007 -2.375 0.453 -0.040 -0.846 -0.072 -0.438 0.026
H14 -1.126 -1.904 0.289 -1.083 -1.944 0.262 0.673 -0.946 0.740 0.023
H15 -1.742 -1.514 -1.314 -1.765 -1.479 -1.286 1.474 0.405 1.440 0.010
H16 1.056 -1.815 -0.749 1.086 -1.830 -0.714 1.141 -0.683 0.228 0.026
H17 0.382 -1.412 -2.341 0.340 -1.362 -2.232 -0.080 0.893 2.072 0.137
H18 1.492 0.590 -1.841 1.505 0.661 -1.775 -0.261 0.281 1.083 0.044
H19 1.778 1.665 0.544 1.710 1.596 0.533 -0.502 -2.379 -0.406 0.101
H20 2.453 -0.032 0.376 2.510 0.039 0.377 1.052 -0.226 0.057 0.022
H21 -0.963 1.079 -1.996 -0.936 1.091 -1.962 0.737 -0.124 1.524 0.035
H22 -0.397 2.166 -0.626 -0.393 2.118 -0.625 0.011 -1.432 -0.413 0.034

Sum of the work: 1.112 eV. Energy above the relaxed shape: 1.157 eV

## C[S@@](=O)C[S@@](C)=O

atom x y z x0 y0 z0 Fx Fy Fz work
C1 -0.526 -1.939 1.153 -0.491 -2.002 1.109 -0.841 -1.942 -0.128 0.049
S2 -0.503 -1.902 -0.656 -0.439 -1.808 -0.670 6.353 4.647 2.892 0.401
O3 -1.786 -2.109 -1.083 -1.787 -2.136 -1.186 -7.390 -2.255 -2.681 0.172
C4 -0.475 0.040 -0.666 -0.359 0.010 -0.679 6.392 -3.890 -2.488 0.445
S5 1.369 0.566 -0.378 1.321 0.615 -0.392 -2.107 -0.166 1.891 0.033
C6 0.813 2.321 -0.440 0.884 2.355 -0.466 1.716 1.220 0.686 0.073
O7 1.682 0.165 1.073 1.655 0.320 1.021 -0.270 1.007 -2.209 0.139
H8 -1.438 -1.460 1.576 -1.403 -1.528 1.471 0.277 -0.559 -0.713 0.061
H9 -0.589 -3.095 1.179 -0.520 -3.071 1.304 0.211 1.788 1.168 0.102
H10 0.310 -1.439 1.639 0.396 -1.541 1.539 0.451 -0.574 -0.305 0.064
H11 -0.646 0.339 -1.642 -0.660 0.295 -1.687 -0.708 0.544 -1.879 0.035
H12 -1.065 0.370 0.031 -1.045 0.420 0.065 -3.220 1.927 3.920 0.083
H13 1.694 2.996 -0.191 1.801 2.909 -0.277 -1.091 -0.949 0.010 -0.018
H14 -0.033 2.516 0.196 0.149 2.568 0.308 0.047 -0.227 0.867 0.047
H15 0.451 2.681 -1.384 0.500 2.594 -1.457 0.179 -0.571 -1.032 0.067

Sum of the work: 1.754 eV. Energy above the relaxed shape: 1.714 eV

## N#CC/C=C/C=N\c1ccco1

atom x y z x0 y0 z0 Fx Fy Fz work
N1 1.653 0.687 3.204 1.653 0.687 3.204 1.961 -11.611 -4.566 0.000
C2 1.891 -0.696 2.666 1.836 -0.377 2.791 -6.150 38.718 15.908 7.339
C3 2.052 -1.716 2.245 2.052 -1.716 2.245 3.943 -24.720 -10.153 0.000
C4 1.372 -1.934 0.924 1.372 -1.934 0.924 -0.335 -0.864 -1.160 0.000
C5 0.625 -1.027 0.281 0.625 -1.027 0.281 0.082 0.060 0.188 0.000
C6 0.019 -1.371 -1.000 0.019 -1.371 -1.000 0.047 -0.129 -0.030 0.000
N7 -0.736 -0.680 -1.776 -0.736 -0.680 -1.776 -0.010 0.052 0.022 0.000
C8 -1.163 0.595 -1.550 -1.163 0.595 -1.550 -0.023 0.030 0.004 0.000
C9 -1.962 1.356 -2.356 -1.962 1.356 -2.356 0.017 0.005 0.036 0.000
C10 -2.138 2.606 -1.696 -2.138 2.606 -1.696 -0.009 0.001 -0.028 0.000
C11 -1.437 2.522 -0.537 -1.437 2.522 -0.537 0.008 -0.031 -0.008 0.000
O12 -0.834 1.310 -0.423 -0.834 1.310 -0.423 0.000 0.000 -0.008 0.000
H13 1.696 -2.445 2.975 1.696 -2.445 2.975 -0.010 -0.876 0.013 0.000
H14 3.127 -1.878 2.145 3.127 -1.878 2.145 0.464 -0.676 -0.269 0.000
H15 1.517 -2.918 0.490 1.517 -2.918 0.490 0.003 0.005 0.001 0.000
H16 0.470 -0.045 0.701 0.470 -0.045 0.701 0.015 0.032 0.052 0.000
H17 0.243 -2.374 -1.358 0.243 -2.374 -1.358 -0.008 0.016 0.003 0.000
H18 -2.361 1.035 -3.300 -2.361 1.035 -3.300 -0.009 -0.006 -0.017 0.000
H19 -2.708 3.453 -2.033 -2.708 3.453 -2.033 0.009 -0.007 0.006 0.000
H20 -1.272 3.204 0.276 -1.272 3.204 0.276 0.003 0.000 0.009 0.000

Sum of the work: 7.339 eV. Energy above the relaxed shape: 7.080 eV

## C=CC/C=N/C(=O)Cc1cccs1

atom x y z x0 y0 z0 Fx Fy Fz work
C1 0.448 0.019 -3.353 0.403 0.103 -3.465 2.633 4.527 -6.824 0.513
C2 -0.223 -0.244 -2.324 -0.223 -0.252 -2.345 -0.730 -1.835 3.019 -0.024
C3 -0.154 -1.627 -1.878 -0.243 -1.651 -1.795 -4.501 -1.904 4.022 0.390
C4 0.335 -1.686 -0.435 0.417 -1.665 -0.453 2.362 0.004 -0.721 0.103
N5 -0.335 -1.829 0.636 -0.247 -1.831 0.616 0.362 0.682 -0.125 0.016
C6 0.453 -1.696 1.882 0.436 -1.772 1.842 -3.891 -0.633 -5.176 0.161
O7 1.204 -2.486 2.194 1.225 -2.609 2.204 5.298 -5.181 1.655 0.383
C8 0.043 -0.688 2.690 0.010 -0.596 2.706 -4.398 7.075 2.996 0.422
C9 -0.086 0.657 1.905 -0.032 0.691 1.946 0.288 1.133 0.981 0.047
C10 -1.163 1.489 1.591 -1.130 1.377 1.508 -0.649 -3.024 -0.091 0.162
C11 -0.885 2.544 0.704 -0.799 2.522 0.731 8.839 -4.959 2.807 0.473
C12 0.515 2.759 0.490 0.549 2.678 0.585 -3.910 -6.264 5.173 0.433
S13 1.378 1.435 1.523 1.416 1.444 1.397 -0.329 1.773 -2.425 0.155
H14 0.401 1.158 -3.688 0.394 1.126 -3.812 0.503 -2.439 0.380 0.014
H15 0.956 -0.676 -4.109 0.935 -0.624 -4.067 -0.839 0.904 1.606 0.066
H16 -0.617 0.525 -1.688 -0.739 0.498 -1.755 -0.426 0.039 0.177 0.020
H17 0.251 -2.385 -2.486 0.291 -2.318 -2.474 1.342 -0.238 -0.966 0.013
H18 -1.196 -2.064 -1.710 -1.266 -2.007 -1.676 0.624 0.748 -0.501 -0.009
H19 1.457 -1.555 -0.437 1.492 -1.464 -0.428 -0.809 0.055 0.586 -0.009
H20 0.571 -0.532 3.610 0.691 -0.556 3.555 0.974 -0.170 0.056 0.059
H21 -1.001 -0.758 3.098 -0.992 -0.810 3.082 0.578 -0.799 -0.717 0.029
H22 -2.148 1.032 1.806 -2.140 1.063 1.728 0.360 0.902 -0.231 0.024
H23 -1.433 3.221 0.416 -1.524 3.199 0.308 -6.212 6.324 -3.078 0.379
H24 1.049 3.369 -0.052 1.078 3.457 0.063 2.531 3.281 -2.599 0.032

Sum of the work: 3.851 eV. Energy above the relaxed shape: 3.760 eV